## Calculated conformers (gas phase, atoms numbered as in the SMILES, hydrogens last, ±0.1 kcal/mol)

### NCNc1cccnc1

| conformer | shape | relative energy (kcal/mol) |
| --- | --- | --- |
| 1 | H10-N1-C2-N3 -58°; N1-C2-N3-C4 63°; C2-N3-C4-C5 23° | 0.00 |
| 2 | H10-N1-C2-N3 -56°; N1-C2-N3-C4 -86°; C2-N3-C4-C5 13° | 0.76 |
| 3 | H10-N1-C2-N3 54°; N1-C2-N3-C4 85°; C2-N3-C4-C5 169° | 1.04 |
| 4 | H10-N1-C2-N3 -167°; N1-C2-N3-C4 175°; C2-N3-C4-C5 16° | 1.19 |
| 5 | H10-N1-C2-N3 -67°; N1-C2-N3-C4 175°; C2-N3-C4-C5 20° | 1.33 |

### COC(=O)[C@@H](C1CCCCC1)[C@@H]1CC[C@H]2CC[C@@]21C

| conformer | shape | relative energy (kcal/mol) |
| --- | --- | --- |
| 1 | C1-O2-C3-O4 1°; O2-C3-C5-C6 99°; C3-C5-C6-C7 71°; C3-C5-C12-C13 178°; C5 on C6 equatorial | 0.00 |
| 2 | C1-O2-C3-O4 0°; O2-C3-C5-C6 108°; C3-C5-C6-C7 -58°; C3-C5-C12-C13 160°; C5 on C6 equatorial | 1.62 |
| 3 | C1-O2-C3-O4 1°; O2-C3-C5-C6 -71°; C3-C5-C6-C7 -55°; C3-C5-C12-C13 154°; C5 on C6 equatorial | 1.86 |
| 4 | C1-O2-C3-O4 -2°; O2-C3-C5-C6 143°; C3-C5-C6-C7 -64°; C3-C5-C12-C13 57°; C5 on C6 equatorial | 1.95 |